## Bonds broken and formed, computed (isolated molecules, 298.15 K, bond dissociation enthalpies in kJ/mol, ±3 kJ/mol)

CC(=O)CC(=O)Nc1cccc(C(C)=O)c1 + S (hydrogen sulfide) → CS (methanethiol) + CC(=O)CC(=O)Nc1cccc(C=O)c1: ΔH 45.3 kJ/mol
  broken: C-C in CC(=O)CC(=O)Nc1cccc(C(C)=O)c1 357.1, S-H in S (hydrogen sulfide) 380.5
  formed: C-S in CS (methanethiol) 311.1, C-H in CC(=O)CC(=O)Nc1cccc(C=O)c1 381.2

CC(=O)CC(=O)Nc1cccc(C(F)(F)F)c1 + ClCl (chlorine) → Cl (hydrogen chloride) + O=C(CCl)CC(=O)Nc1cccc(C(F)(F)F)c1: ΔH -98.6 kJ/mol
  broken: H-C in CC(=O)CC(=O)Nc1cccc(C(F)(F)F)c1 403.3, Cl-Cl in ClCl (chlorine) 242.0
  formed: H-Cl in Cl (hydrogen chloride) 431.1, C-Cl in O=C(CCl)CC(=O)Nc1cccc(C(F)(F)F)c1 312.8

CC(=O)CC(=O)Nc1cccc(S)c1 + C (methane) → CCC(C)=O (2-butanone) + O=CNc1cccc(S)c1: ΔH 39.7 kJ/mol
  broken: C-C in CC(=O)CC(=O)Nc1cccc(S)c1 349.2, C-H in C (methane) 438.0
  formed: C-C in CCC(C)=O (2-butanone) 353.8, C-H in O=CNc1cccc(S)c1 393.7

CC(=O)NCC(=O)Nc1cccc(C(C)=O)c1 + Cl (hydrogen chloride) → CC(=O)NCC(=O)Nc1cccc(Cl)c1 + CC=O (acetaldehyde): ΔH 64.3 kJ/mol
  broken: C-C in CC(=O)NCC(=O)Nc1cccc(C(C)=O)c1 410.8, Cl-H in Cl (hydrogen chloride) 431.1
  formed: C-Cl in CC(=O)NCC(=O)Nc1cccc(Cl)c1 404.7, C-H in CC=O (acetaldehyde) 372.9